Relaxed molecules, calculated positions (Å). Atoms in the order of the SMILES, hydrogens last

## COC(CC(C)(C)C)(OC)S(C)(=O)=O

atom x y z
C1 -1.991 -1.384 -1.009
O2 -1.258 -1.127 0.190
C3 0.079 -0.801 0.063
C4 0.383 0.551 -0.573
C5 -0.310 1.807 -0.003
C6 0.402 3.003 -0.640
C7 -1.787 1.869 -0.395
C8 -0.190 1.920 1.515
O9 0.677 -0.847 1.308
C10 0.197 -1.835 2.229
S11 0.923 -2.134 -0.984
C12 2.634 -1.983 -0.556
O13 0.787 -1.809 -2.379
O14 0.467 -3.413 -0.508
H15 -1.752 -2.371 -1.399
H16 -1.793 -0.633 -1.771
H17 -3.038 -1.344 -0.724
H18 1.463 0.687 -0.477
H19 0.175 0.485 -1.641
H20 -0.070 3.934 -0.328
H21 0.358 2.951 -1.730
H22 1.451 3.037 -0.343
H23 -2.209 2.821 -0.071
H24 -1.911 1.802 -1.477
H25 -2.359 1.070 0.073
H26 -0.759 1.141 2.019
H27 -0.579 2.888 1.835
H28 0.847 1.840 1.838
H29 0.199 -2.828 1.786
H30 0.887 -1.793 3.066
H31 -0.806 -1.587 2.565
H32 2.992 -0.993 -0.821
H33 2.766 -2.183 0.502
H34 3.131 -2.738 -1.162

Bonds of each atom but hydrogen, with their lengths:
C1: O2 1.429, H15 1.088, H16 1.088, H17 1.086
O2: C1 1.429, C3 1.382
C3: O2 1.382, C4 1.525, O9 1.382, S11 1.894
C4: C3 1.525, C5 1.544, H18 1.093, H19 1.090
C5: C4 1.544, C6 1.531, C7 1.529, C8 1.527
C6: C5 1.531, H20 1.089, H21 1.092, H22 1.091
C7: C5 1.529, H23 1.091, H24 1.091, H25 1.088
C8: C5 1.527, H26 1.088, H27 1.091, H28 1.089
O9: C3 1.382, C10 1.433
C10: O9 1.433, H29 1.087, H30 1.086, H31 1.086
S11: C3 1.894, C12 1.770, O13 1.439, O14 1.439
C12: S11 1.770, H32 1.086, H33 1.085, H34 1.088
O13: S11 1.439
O14: S11 1.439

## C=Cc1ccc(CC)[nH]1

atom x y z
C1 1.187 2.501 -1.917
C2 0.759 1.292 -2.307
C3 0.145 0.288 -1.470
C4 -0.313 -0.970 -1.805
C5 -0.831 -1.571 -0.628
C6 -0.680 -0.669 0.400
C7 -1.010 -0.774 1.850
C8 0.229 -0.813 2.744
N9 -0.087 0.450 -0.124
H10 1.104 2.844 -0.894
H11 1.638 3.181 -2.622
H12 0.870 1.005 -3.344
H13 -0.277 -1.397 -2.793
H14 -1.269 -2.549 -0.536
H15 -1.597 -1.681 1.992
H16 -1.650 0.061 2.146
H17 0.865 -1.656 2.479
H18 0.821 0.095 2.636
H19 -0.050 -0.906 3.793
H20 0.144 1.272 0.401

Bonds of each atom but hydrogen, with their lengths:
C1: C2 1.341, H10 1.082, H11 1.078
C2: C1 1.341, C3 1.444, H12 1.082
C3: C2 1.444, C4 1.380, N9 1.375
C4: C3 1.380, C5 1.419, H13 1.077
C5: C4 1.419, C6 1.376, H14 1.076
C6: C5 1.376, C7 1.491, N9 1.371
C7: C6 1.491, C8 1.528, H15 1.090, H16 1.093
C8: C7 1.528, H17 1.089, H18 1.089, H19 1.089
N9: C3 1.375, C6 1.371, H20 1.002

## Fc1ccc(-c2ccc(-c3ccco3)s2)cc1

atom x y z
F1 -1.646 -5.930 0.687
C2 -1.254 -4.646 0.650
C3 -1.435 -3.923 -0.513
C4 -1.024 -2.598 -0.542
C5 -0.438 -1.993 0.576
C6 -0.003 -0.595 0.541
C7 0.601 0.145 1.527
C8 0.888 1.477 1.139
C9 0.501 1.748 -0.148
C10 0.638 2.984 -0.877
C11 0.312 3.362 -2.145
C12 0.707 4.731 -2.268
C13 1.239 5.077 -1.072
O14 1.206 4.026 -0.208
S15 -0.220 0.367 -0.880
C16 -0.276 -2.762 1.734
C17 -0.680 -4.088 1.778
H18 -1.886 -4.394 -1.375
H19 -1.164 -2.030 -1.452
H20 0.836 -0.248 2.503
H21 1.362 2.210 1.772
H22 -0.150 2.742 -2.893
H23 0.606 5.366 -3.130
H24 1.664 5.985 -0.687
H25 0.172 -2.325 2.614
H26 -0.557 -4.686 2.669

Bonds of each atom but hydrogen, with their lengths:
F1: C2 1.343
C2: F1 1.343, C3 1.381, C17 1.383
C3: C2 1.381, C4 1.388, H18 1.081
C4: C3 1.388, C5 1.400, H19 1.082
C5: C4 1.400, C6 1.465, C16 1.399
C6: C5 1.465, C7 1.373, S15 1.730
C7: C6 1.373, C8 1.417, H20 1.078
C8: C7 1.417, C9 1.371, H21 1.078
C9: C8 1.371, C10 1.441, S15 1.721
C10: C9 1.441, C11 1.363, O14 1.362
C11: C10 1.363, C12 1.430, H22 1.076
C12: C11 1.430, C13 1.354, H23 1.075
C13: C12 1.354, O14 1.361, H24 1.074
O14: C10 1.362, C13 1.361
S15: C6 1.730, C9 1.721
C16: C5 1.399, C17 1.387, H25 1.080
C17: C2 1.383, C16 1.387, H26 1.080

## C=C(C)/C=C/C(F)(F)F

atom x y z
C1 -0.670 -1.123 -2.062
C2 0.013 -0.409 -1.156
C3 1.337 0.219 -1.469
C4 -0.548 -0.238 0.181
C5 0.044 0.448 1.163
C6 -0.558 0.597 2.517
F7 0.249 0.096 3.465
F8 -0.749 1.888 2.825
F9 -1.738 -0.017 2.636
H10 -1.624 -1.569 -1.816
H11 -0.289 -1.274 -3.061
H12 1.297 1.301 -1.333
H13 1.627 0.014 -2.496
H14 2.116 -0.165 -0.809
H15 -1.507 -0.704 0.370
H16 0.999 0.937 1.046

Bonds of each atom but hydrogen, with their lengths:
C1: C2 1.341, H10 1.081, H11 1.080
C2: C1 1.341, C3 1.498, C4 1.460
C3: C2 1.498, H12 1.091, H13 1.087, H14 1.091
C4: C2 1.460, C5 1.336, H15 1.083
C5: C4 1.336, C6 1.489, H16 1.079
C6: C5 1.489, F7 1.342, F8 1.341, F9 1.335
F7: C6 1.342
F8: C6 1.341
F9: C6 1.335

C4=C5 E: C2 and C6 on opposite sides